Calculated conformers (gas phase, atoms numbered as in the SMILES, hydrogens last, machine-learned potential, ±0.4 kJ/mol)

CC(=O)NCC(=C=O)S(C)(=O)=O

conformer	shape	energy above the lowest (kJ/mol)
1	C1-C2-N4-C5 165°; C2-N4-C5-C6 -92°; N4-C5-C6-C7 -127°; C5-C6-S9-C10 65°	0.00
2	C1-C2-N4-C5 -179°; C2-N4-C5-C6 -69°; N4-C5-C6-C7 91°; C5-C6-S9-C10 86°	1.22
3	C1-C2-N4-C5 179°; C2-N4-C5-C6 -77°; N4-C5-C6-C7 -60°; C5-C6-S9-C10 -84°	5.90
4	C1-C2-N4-C5 178°; C2-N4-C5-C6 -77°; N4-C5-C6-C7 -61°; C5-C6-S9-C10 -84°	5.91

CC(=O)NCC(=C=O)[Si](C)(C)C

conformer	shape	energy above the lowest (kJ/mol)
1	C1-C2-N4-C5 174°; C2-N4-C5-C6 -94°; N4-C5-C6-C7 -108°; C5-C6-Si9-C10 -71°	0.00
2	C1-C2-N4-C5 174°; C2-N4-C5-C6 -93°; N4-C5-C6-C7 -107°; C5-C6-Si9-C10 49°	0.08
3	C1-C2-N4-C5 177°; C2-N4-C5-C6 -96°; N4-C5-C6-C7 -107°; C5-C6-Si9-C10 169°	0.26

CC(=O)NCC(=C=O)c1ccccc1

conformer	shape	energy above the lowest (kJ/mol)
1	C1-C2-N4-C5 175°; C2-N4-C5-C6 -118°; N4-C5-C6-C7 -113°; C5-C6-C9-C10 11°	0.00
2	C1-C2-N4-C5 174°; C2-N4-C5-C6 -117°; N4-C5-C6-C7 -112°; C5-C6-C9-C10 10°	0.04
3	C1-C2-N4-C5 -176°; C2-N4-C5-C6 119°; N4-C5-C6-C7 112°; C5-C6-C9-C10 -9°	0.08
4	C1-C2-N4-C5 171°; C2-N4-C5-C6 -75°; N4-C5-C6-C7 100°; C5-C6-C9-C10 -6°	2.73

CC(=O)NCC(Cl)=C=O

conformer	shape	energy above the lowest (kJ/mol)
1	C1-C2-N4-C5 -174°; C2-N4-C5-C6 73°; N4-C5-C6-Cl7 73°	0.00
2	C1-C2-N4-C5 -175°; C2-N4-C5-C6 74°; N4-C5-C6-Cl7 73°	0.19
3	C1-C2-N4-C5 -170°; C2-N4-C5-C6 110°; N4-C5-C6-Cl7 -63°	6.39
4	C1-C2-N4-C5 15°; C2-N4-C5-C6 78°; N4-C5-C6-Cl7 63°	15.88